Electron affinities of radicals (calculated, gas phase, 298.15 K, ±1.8 kJ/mol)

radical: anion | electron affinity (kJ/mol)
- O=C1[CH]C(CCl)N1: O=C1[CH-]C(CCl)N1 | 204.8
- O=C1CC(CCl)[N]1: O=C1CC(CCl)[N-]1 | 305.4
- O=C1[CH]C(CF)N1: O=C1[CH-]C(CF)N1 | 197.1
- O=C1CC(CF)[N]1: O=C1CC(CF)[N-]1 | 298.0
- O=C1[CH]C(CO)N1: O=C1[CH-]C(CO)N1 | 203.6
- [O]CC1CC(=O)N1: O=C1CC(C[O-])N1 | 238.5
- O=C1CC(CO)[N]1: O=C1CC(CO)[N-]1 | 300.0
- O=C1CC(Cl)[N]1: O=C1CC(Cl)[N-]1 | 337.8